**Effects of one substituent, computed (gas phase, 298.15 K, ±0.6 kcal/mol)**

**Bond dissociation enthalpy**

substituent	molecule	product	bond dissociation enthalpy (kcal/mol)
aminomethyl	NCc1ccc([N+](=O)[O-])o1	NCc1c[c]c([N+](=O)[O-])o1 + [H]	121.8
methylthio	CSc1ccc([N+](=O)[O-])o1	CSc1c[c]c([N+](=O)[O-])o1 + [H]	121.8
H	O=[N+]([O-])c1ccco1	O=[N+]([O-])c1[c]cco1 + [H]	122.2
chloro	O=[N+]([O-])c1ccc(Cl)o1	O=[N+]([O-])c1[c]cc(Cl)o1 + [H]	122.2
carboxy	O=C(O)c1ccc([N+](=O)[O-])o1	O=C(O)c1c[c]c([N+](=O)[O-])o1 + [H]	122.5

substituent	molecule	product	bond dissociation enthalpy (kcal/mol)
aminomethyl	NCc1cccc2cc(O)[nH]c12	NCc1cccc2[c]c(O)[nH]c12 + [H]	120.4
isopropyl	CC(C)c1cccc2cc(O)[nH]c12	CC(C)c1cccc2[c]c(O)[nH]c12 + [H]	120.5
phenyl	Oc1cc2cccc(-c3ccccc3)c2[nH]1	Oc1[c]c2cccc(-c3ccccc3)c2[nH]1 + [H]	120.6
formyl	O=Cc1cccc2cc(O)[nH]c12	O=Cc1cccc2[c]c(O)[nH]c12 + [H]	120.9
carboxy	O=C(O)c1cccc2cc(O)[nH]c12	O=C(O)c1cccc2[c]c(O)[nH]c12 + [H]	121.0

**Exchange of bromine for amino with N**

substituent	molecule	product	reaction enthalpy (kcal/mol)
formyl	NC(=O)C(Br)CCC=O	NC(=O)C(N)CCC=O + Br	1.8
2-furyl	NC(=O)C(Br)CCc1ccco1	NC(=O)C(N)CCc1ccco1 + Br	2.1
phenyl	NC(=O)C(Br)CCc1ccccc1	NC(=O)C(N)CCc1ccccc1 + Br	2.1
H	CCC(Br)C(N)=O	CCC(N)C(N)=O + Br	2.6
cyclobutyl	NC(=O)C(Br)CCC1CCC1	NC(=O)C(N)CCC1CCC1 + Br	2.7